Calculated conformers of O=C(CC1CC1)Nc1cccc(Cl)c1 (isolated molecules, atoms numbered as in the SMILES, hydrogens last, ±0.1 kcal/mol):

| conformer | shape | energy above the lowest (kcal/mol) |
| --- | --- | --- |
| 1 | O1-C2-C3-C4 158°; C2-C3-C4-C5 155°; O1-C2-N7-C8 2°; C2-N7-C8-C9 -2° | 0.00 |
| 2 | O1-C2-C3-C4 156°; C2-C3-C4-C5 86°; O1-C2-N7-C8 0°; C2-N7-C8-C9 -179° | 0.13 |
| 3 | O1-C2-C3-C4 -56°; C2-C3-C4-C5 -87°; O1-C2-N7-C8 -1°; C2-N7-C8-C9 -179° | 1.49 |
| 4 | O1-C2-C3-C4 19°; C2-C3-C4-C5 158°; O1-C2-N7-C8 2°; C2-N7-C8-C9 -4° | 1.55 |
| 5 | O1-C2-C3-C4 -20°; C2-C3-C4-C5 -157°; O1-C2-N7-C8 -3°; C2-N7-C8-C9 -175° | 1.63 |